Isomers (calculated, isolated molecules, 298.15 K):

**C13H13NO2 (±0.3 kcal/mol)**

isomer: ΔH relative to the lowest isomer listed (kcal/mol)
- CC#CC[C@H](O)[C@H](O)c1ccc(C#N)cc1: 0.0
- CC#CC[C@H](O)[C@@H](O)c1ccc(C#N)cc1: 0.0

**C16H22N2O2S4 (±0.3 kcal/mol)**

- O=S(=O)([C@H]1CCSC1)[C@H]1Cc2ncc(CS[C@H]3CCCCS3)nc21: 5.2
- O=S(=O)([C@H]1CCSC1)[C@@H]1Cc2ncc(CS[C@H]3CCCCS3)nc21: 1.6
- O=S(=O)([C@H]1CCSC1)[C@@H]1Cc2ncc(CS[C@@H]3CCCCS3)nc21: 1.2
- O=S(=O)([C@H]1CCSC1)[C@H]1Cc2ncc(CS[C@@H]3CCCCS3)nc21: 0.0

**C11H16NO4P (±0.3 kcal/mol)**

- CP(C)C[C@H](O)[C@@H](O)c1ccc([N+](=O)[O-])cc1: 0.4
- CP(C)C[C@H](O)[C@H](O)c1ccc([N+](=O)[O-])cc1: 0.0

**C9H14BF3O3 (±0.7 kcal/mol)**

- C=C[C@H]1CC[C@H](OC(F)(F)F)[C@H](B(O)O)C1: 35.3
- OB(OC(F)(F)F)O[C@@]12CCC[C@@H]1CCC2: 0.0